Computed electron affinities of radicals (isolated molecules, 298.15 K, ±0.5 kcal/mol)

radical: anion | electron affinity (kcal/mol)
C=C(C)CC[O]: C=C(C)CC[O-] | 46.4
CC(C)N(F)C([O])=O: CC(C)N(F)C(=O)[O-] | 90.8
N#C[C]1CC(S)C(=O)O1: N#C[C-]1CC(S)C(=O)O1 | 47.7
N#CC1C[C](S)C(=O)O1: N#CC1C[C-](S)C(=O)O1 | 53.9
N#CC1CC([S])C(=O)O1: N#CC1CC([S-])C(=O)O1 | 74.5